# Conformers (calculated, gas phase, atoms numbered as in the SMILES, hydrogens last, ±0.4 kJ/mol)

## CCO[C@H]1CC[C@H](NC(=O)c2nsc(C(C)=O)n2)C1

conformer,shape,ΔE (kJ/mol)
1,C1-C2-O3-C4 176°; C2-O3-C4-C5 77°; C6-C7-N8-C9 -57°; C7-N8-C9-O10 1°; N8-C9-C11-N12 0°,0.0
2,C1-C2-O3-C4 179°; C2-O3-C4-C5 73°; C6-C7-N8-C9 76°; C7-N8-C9-O10 -1°; N8-C9-C11-N12 -2°,3.3
3,C1-C2-O3-C4 180°; C2-O3-C4-C5 164°; C6-C7-N8-C9 80°; C7-N8-C9-O10 2°; N8-C9-C11-N12 1°,3.3
4,C1-C2-O3-C4 179°; C2-O3-C4-C5 81°; C6-C7-N8-C9 175°; C7-N8-C9-O10 2°; N8-C9-C11-N12 2°,3.6
5,C1-C2-O3-C4 174°; C2-O3-C4-C5 72°; C6-C7-N8-C9 -65°; C7-N8-C9-O10 0°; N8-C9-C11-N12 -1°,4.9

## CCO[C@H]1CC[C@H](NC)[C@H]1F

conformer,shape,ΔE (kJ/mol)
1,C1-C2-O3-C4 -176°; C2-O3-C4-C5 160°; C6-C7-N8-C9 71°,0.0
2,C1-C2-O3-C4 180°; C2-O3-C4-C5 85°; C6-C7-N8-C9 72°,2.3
3,C1-C2-O3-C4 -174°; C2-O3-C4-C5 177°; C6-C7-N8-C9 168°,2.5
4,C1-C2-O3-C4 -175°; C2-O3-C4-C5 176°; C6-C7-N8-C9 76°,4.5
5,C1-C2-O3-C4 -176°; C2-O3-C4-C5 159°; C6-C7-N8-C9 176°,6.2

## CCO[C@H]1CC[C@@H](NC)[C@H]1F

conformer,shape,ΔE (kJ/mol)
1,C1-C2-O3-C4 -174°; C2-O3-C4-C5 177°; C6-C7-N8-C9 -177°,0.0
2,C1-C2-O3-C4 179°; C2-O3-C4-C5 68°; C6-C7-N8-C9 -177°,2.5
3,C1-C2-O3-C4 178°; C2-O3-C4-C5 70°; C6-C7-N8-C9 -60°,5.5
4,C1-C2-O3-C4 99°; C2-O3-C4-C5 175°; C6-C7-N8-C9 -177°,6.5
5,C1-C2-O3-C4 67°; C2-O3-C4-C5 60°; C6-C7-N8-C9 -178°,7.6

## CCO[C@H]1CC[C@H](O)N1

conformer,shape,ΔE (kJ/mol)
1,C1-C2-O3-C4 179°; C2-O3-C4-C5 84°; C6-C7-O8-H21 -140°,0.0
2,C1-C2-O3-C4 177°; C2-O3-C4-C5 83°; C6-C7-O8-H21 -91°,0.6
3,C1-C2-O3-C4 -176°; C2-O3-C4-C5 177°; C6-C7-O8-H21 -84°,0.8
4,C1-C2-O3-C4 86°; C2-O3-C4-C5 87°; C6-C7-O8-H21 -92°,5.8
5,C1-C2-O3-C4 -177°; C2-O3-C4-C5 -60°; C6-C7-O8-H21 76°,7.6